Bond lengths and angles, calculated (isolated molecules, atoms numbered as in the SMILES, hydrogens last)

CS(=O)(=O)c1ccc(Cl)cc1:

bond: length (Å)
C1-S2: 1.767
S2=O3: 1.433
S2=O4: 1.433
S2-C5: 1.765
C5:C6: 1.391
C6:C7: 1.388
C7:C8: 1.390
C8-Cl9: 1.727
C8:C10: 1.390
C10:C11: 1.389
C11:C5: 1.391
C1-H12: 1.086
C1-H13: 1.088
C1-H14: 1.086
C6-H15: 1.081
C7-H16: 1.079
C10-H17: 1.080
C11-H18: 1.081

angle: value (degrees)
C1-S2-O3: 107.7
C1-S2-O4: 107.7
C1-S2-C5: 103.4
O3-S2-O4: 120.9
O3-S2-C5: 107.9
O4-S2-C5: 107.9
S2-C5-C6: 119.3
S2-C5-C11: 119.4
C6-C5-C11: 121.3
C5-C6-C7: 119.4
C6-C7-C8: 119.1
C7-C8-Cl9: 119.2
C7-C8-C10: 121.7
Cl9-C8-C10: 119.2

S[C@@H]1Nc2scnc2[C@H]1/N=C/c1ccccn1:

bond: length (Å)
S1-C2: 1.820
C2-N3: 1.479
N3-C4: 1.394
C4:S5: 1.708
S5:C6: 1.751
C6:N7: 1.299
N7:C8: 1.366
C8-C9: 1.497
C9-N10: 1.455
N10=C11: 1.272
C11-C12: 1.473
C12:C13: 1.395
C13:C14: 1.385
C14:C15: 1.391
C15:C16: 1.389
C16:N17: 1.335
C9-C2: 1.557
N17:C12: 1.338
C8:C4: 1.359
S1-H18: 1.341
C2-H19: 1.087
N3-H20: 1.010
C6-H21: 1.078
C9-H22: 1.093
C11-H23: 1.093
C13-H24: 1.080
C14-H25: 1.081
C15-H26: 1.080
C16-H27: 1.082

angle: value (degrees)
S1-C2-N3: 112.3
S1-C2-C9: 112.0
N3-C2-C9: 105.8
C2-N3-C4: 104.0
N3-C4-S5: 135.5
N3-C4-C8: 113.9
S5-C4-C8: 110.3
C4-S5-C6: 87.9
S5-C6-N7: 116.0
C6-N7-C8: 108.9
N7-C8-C9: 133.5
N7-C8-C4: 116.9
C9-C8-C4: 109.3
C8-C9-N10: 110.0

CP(C)c1ccc(NO)s1:

bond: length (Å)
C1-P2: 1.838
P2-C3: 1.839
P2-C4: 1.805
C4:C5: 1.370
C5:C6: 1.421
C6:C7: 1.367
C7-N8: 1.405
N8-O9: 1.430
C7:S10: 1.718
S10:C4: 1.736
C1-H11: 1.090
C1-H12: 1.091
C1-H13: 1.089
C3-H14: 1.090
C3-H15: 1.089
C3-H16: 1.090
C5-H17: 1.080
C6-H18: 1.080
N8-H19: 1.013
O9-H20: 0.960

angle: value (degrees)
C1-P2-C3: 98.7
C1-P2-C4: 101.0
C3-P2-C4: 101.0
P2-C4-C5: 125.0
P2-C4-S10: 124.7
C5-C4-S10: 110.2
C4-C5-C6: 114.0
C5-C6-C7: 111.7
C6-C7-N8: 126.8
C6-C7-S10: 112.2
N8-C7-S10: 120.6
C7-N8-O9: 110.2
C7-S10-C4: 91.9

COCC[C@@H](CN)c1ccccc1:

bond: length (Å)
C1-O2: 1.407
O2-C3: 1.413
C3-C4: 1.512
C4-C5: 1.531
C5-C6: 1.533
C6-N7: 1.456
C5-C8: 1.509
C8:C9: 1.394
C9:C10: 1.392
C10:C11: 1.390
C11:C12: 1.391
C12:C13: 1.390
C13:C8: 1.397
C1-H14: 1.095
C1-H15: 1.086
C1-H16: 1.095
C3-H17: 1.097
C3-H18: 1.097
C4-H19: 1.094
C4-H20: 1.092
C5-H21: 1.093
C6-H22: 1.091
C6-H23: 1.092
N7-H24: 1.012
N7-H25: 1.013
C9-H26: 1.082
C10-H27: 1.081
C11-H28: 1.081
C12-H29: 1.081
C13-H30: 1.083

angle: value (degrees)
C1-O2-C3: 111.4
O2-C3-C4: 108.6
C3-C4-C5: 113.2
C4-C5-C6: 110.1
C4-C5-C8: 111.6
C6-C5-C8: 111.9
C5-C6-N7: 116.0
C5-C8-C9: 120.6
C5-C8-C13: 121.1
C9-C8-C13: 118.3
C8-C9-C10: 121.0
C9-C10-C11: 120.1
C10-C11-C12: 119.5
C11-C12-C13: 120.2

C[C@@H](C(=O)O)N(C)c1snnc1[N+](=O)[O-]:

bond: length (Å)
C1-C2: 1.522
C2-C3: 1.522
C3=O4: 1.202
C3-O5: 1.343
C2-N6: 1.458
N6-C7: 1.458
N6-C8: 1.358
C8:S9: 1.718
S9:N10: 1.700
N10:N11: 1.277
N11:C12: 1.354
C12-N13: 1.443
N13=O14: 1.215
N13-O15: 1.233
C12:C8: 1.394
C1-H16: 1.088
C1-H17: 1.087
C1-H18: 1.086
C2-H19: 1.086
O5-H20: 0.966
C7-H21: 1.088
C7-H22: 1.092
C7-H23: 1.085

angle: value (degrees)
C1-C2-C3: 113.7
C1-C2-N6: 112.5
C3-C2-N6: 110.0
C2-C3-O4: 125.1
C2-C3-O5: 111.5
O4-C3-O5: 123.4
C2-N6-C7: 116.8
C2-N6-C8: 119.4
C7-N6-C8: 115.8
N6-C8-S9: 122.4
N6-C8-C12: 132.6
S9-C8-C12: 105.0
C8-S9-N10: 93.5
S9-N10-N11: 111.4

COC(=O)/C(=N/O)n1cccc1Cl:

bond: length (Å)
C1-O2: 1.435
O2-C3: 1.328
C3=O4: 1.202
C3-C5: 1.502
C5=N6: 1.279
N6-O7: 1.383
C5-N8: 1.397
N8:C9: 1.386
C9:C10: 1.364
C10:C11: 1.427
C11:C12: 1.363
C12-Cl13: 1.705
C12:N8: 1.381
C1-H14: 1.086
C1-H15: 1.083
C1-H16: 1.087
O7-H17: 0.961
C9-H18: 1.073
C10-H19: 1.075
C11-H20: 1.075

angle: value (degrees)
C1-O2-C3: 113.8
O2-C3-O4: 125.6
O2-C3-C5: 112.5
O4-C3-C5: 122.0
C3-C5-N6: 117.1
C3-C5-N8: 117.0
N6-C5-N8: 125.6
C5-N6-O7: 112.5
C5-N8-C9: 126.0
C5-N8-C12: 125.5
C9-N8-C12: 108.0
N8-C9-C10: 108.1
C9-C10-C11: 108.0
C10-C11-C12: 106.6